Calculated positions (nm), relaxed molecules. Atoms in the order of the SMILES, hydrogens last

{"atoms": ["C", "N", "C", "S", "N", "C", "C", "O", "H", "H", "H", "H", "H", "H", "H", "H", "H", "H"],
 "positions": [[0.1478, -0.1878, 0.1257], [0.0705, -0.0936, 0.0477], [-0.0318, -0.1333, -0.0297], [-0.0771, -0.2925, -0.0501], [-0.1, -0.0331, -0.0937], [-0.0439, 0.0962, -0.1283], [-0.0771, 0.2065, -0.0302], [-0.0015, 0.1846, 0.0886], [0.2308, -0.134, 0.1708], [0.186, -0.2664, 0.0611], [0.0876, -0.2346, 0.2035], [0.0714, 0.0033, 0.0763], [-0.1691, -0.0709, -0.1562], [-0.0835, 0.1245, -0.2258], [0.0647, 0.0887, -0.1378], [-0.0506, 0.3031, -0.074], [-0.1841, 0.2052, -0.0085], [-0.0403, 0.2344, 0.1606]]}

Bonds of each atom but hydrogen, with their lengths:
C1: N2 0.1447, H9 0.1087, H10 0.1087, H11 0.1089
N2: C1 0.1447, C3 0.1343, H12 0.1010
C3: N2 0.1343, S4 0.1668, N5 0.1371
S4: C3 0.1668
N5: C3 0.1371, C6 0.1451, H13 0.1005
C6: N5 0.1451, C7 0.1513, H14 0.1090, H15 0.1093
C7: C6 0.1513, O8 0.1425, H16 0.1093, H17 0.1092
O8: C7 0.1425, H18 0.0958

Double bond: C3=S4

SMILES: CNC(=S)NCCO

---

{"atoms": ["C", "C", "O", "N", "C", "C", "N", "C", "C", "C", "C", "C", "C", "H", "H", "H", "H", "H", "H", "H", "H", "H", "H", "H", "H"],
 "positions": [[-0.2865, 0.3744, -0.0093], [-0.1513, 0.3089, -0.0229], [-0.0502, 0.3727, -0.0484], [-0.1488, 0.1749, -0.0057], [-0.0254, 0.1021, -0.0137], [-0.0478, -0.0429, 0.0201], [-0.1653, -0.0797, 0.0536], [0.0696, -0.1337, 0.0103], [0.1991, -0.0875, 0.0344], [0.3074, -0.1745, 0.0278], [0.2877, -0.3083, -0.0044], [0.1591, -0.3548, -0.0305], [0.051, -0.2681, -0.0232], [-0.2804, 0.451, 0.0678], [-0.3652, 0.3038, 0.016], [-0.3108, 0.4235, -0.1031], [-0.2306, 0.1219, 0.0196], [0.048, 0.1455, 0.0545], [0.0183, 0.1097, -0.1136], [-0.1676, -0.1789, 0.0762], [0.2162, 0.0161, 0.0599], [0.4069, -0.1376, 0.0479], [0.3718, -0.3757, -0.01], [0.1432, -0.4582, -0.0572], [-0.0484, -0.3044, -0.0461]]}

Bonds of each atom but hydrogen, with their lengths:
C1: C2 0.1508, H14 0.1089, H15 0.1087, H16 0.1086
C2: C1 0.1508, O3 0.1222, N4 0.1351
O3: C2 0.1222
N4: C2 0.1351, C5 0.1435, H17 0.1007
C5: N4 0.1435, C6 0.1506, H18 0.1092, H19 0.1093
C6: C5 0.1506, N7 0.1276, C8 0.1487
N7: C6 0.1276, H20 0.1018
C8: C6 0.1487, C9 0.1396, C13 0.1398
C9: C8 0.1396, C10 0.1391, H21 0.1081
C10: C9 0.1391, C11 0.1390, H22 0.1080
C11: C10 0.1390, C12 0.1392, H23 0.1079
C12: C11 0.1392, C13 0.1388, H24 0.1080
C13: C8 0.1398, C12 0.1388, H25 0.1083

Double bonds: C2=O3, C6=N7
Aromatic bonds: C8:C9, C8:C13, C9:C10, C10:C11, C11:C12, C12:C13

SMILES: CC(=O)NCC(=N)c1ccccc1

---

{"atoms": ["C", "C", "C", "O", "C", "O", "C", "O", "C", "N", "O", "O", "H", "H", "H", "H", "H", "H", "H", "H", "H"],
 "positions": [[0.0648, 0.0414, -0.2868], [0.1229, -0.021, -0.1848], [0.0443, -0.0896, -0.0787], [0.1039, -0.209, -0.0471], [0.0242, -0.2909, 0.0374], [0.0476, -0.0074, 0.0431], [-0.0482, 0.0848, 0.054], [-0.1381, 0.1037, -0.0229], [-0.0241, 0.1653, 0.1802], [-0.1413, 0.2528, 0.2054], [-0.1344, 0.3681, 0.1666], [-0.2363, 0.2015, 0.2623], [-0.043, 0.0442, -0.2965], [0.1234, 0.0915, -0.3623], [0.2303, -0.024, -0.1726], [-0.0608, -0.101, -0.1057], [0.0119, -0.2453, 0.1356], [-0.0738, -0.308, -0.0075], [0.0766, -0.3853, 0.0473], [0.0629, 0.2288, 0.1672], [-0.0124, 0.0995, 0.2657]]}

Bonds of each atom but hydrogen, with their lengths:
C1: C2 0.1329, H13 0.1083, H14 0.1079
C2: C1 0.1329, C3 0.1488, H15 0.1081
C3: C2 0.1488, O4 0.1371, O6 0.1470, H16 0.1091
O4: C3 0.1371, C5 0.1421
C5: O4 0.1421, H17 0.1090, H18 0.1091, H19 0.1084
O6: C3 0.1470, C7 0.1334
C7: O6 0.1334, O8 0.1198, C9 0.1516
O8: C7 0.1198
C9: C7 0.1516, N10 0.1484, H20 0.1085, H21 0.1085
N10: C9 0.1484, O11 0.1218, O12 0.1220
O11: N10 0.1218
O12: N10 0.1220

Double bonds: C1=C2, C7=O8, N10=O11

SMILES: C=C[C@@H](OC)OC(=O)C[N+](=O)[O-]

---

{"atoms": ["N", "C", "C", "C", "C", "C", "C", "C", "C", "C", "C", "C", "C", "N", "C", "C", "C", "C", "H", "H", "H", "H", "H", "H", "H", "H", "H", "H", "H", "H", "H", "H", "H", "H"],
 "positions": [[0.3598, -0.0796, -0.2965], [0.3134, -0.0604, -0.1662], [0.2609, 0.0631, -0.1269], [0.2087, 0.08, 0.0005], [0.2068, -0.0249, 0.0927], [0.1496, -0.0042, 0.2288], [0.069, -0.1112, 0.2952], [-0.0006, 0.0138, 0.2463], [-0.0875, 0.0064, 0.1284], [-0.1977, 0.0808, 0.1118], [-0.2848, 0.0773, -0.0058], [-0.2481, 0.0185, -0.1272], [-0.3375, 0.02, -0.2332], [-0.4593, 0.0754, -0.2282], [-0.4935, 0.1322, -0.1126], [-0.4113, 0.136, -0.0007], [0.2594, -0.1474, 0.0528], [0.3119, -0.1656, -0.0746], [0.3922, 0.0043, -0.3415], [0.4268, -0.154, -0.3058], [0.26, 0.1455, -0.197], [0.1673, 0.176, 0.0285], [0.2092, 0.0576, 0.2948], [0.0504, -0.2015, 0.2389], [0.0788, -0.1249, 0.4018], [-0.0311, 0.0848, 0.322], [-0.0578, -0.0638, 0.0513], [-0.2276, 0.1488, 0.1909], [-0.1507, -0.0264, -0.1405], [-0.3099, -0.0251, -0.3276], [-0.5919, 0.1774, -0.109], [-0.4457, 0.184, 0.09], [0.2592, -0.2304, 0.1223], [0.3515, -0.2621, -0.1035]]}

Bonds of each atom but hydrogen, with their lengths:
N1: C2 0.1396, H19 0.1006, H20 0.1006
C2: N1 0.1396, C3 0.1398, C18 0.1395
C3: C2 0.1398, C4 0.1387, H21 0.1082
C4: C3 0.1387, C5 0.1397, H22 0.1082
C5: C4 0.1397, C6 0.1491, C17 0.1392
C6: C5 0.1491, C7 0.1495, C8 0.1523, H23 0.1083
C7: C6 0.1495, C8 0.1512, H24 0.1080, H25 0.1079
C8: C6 0.1523, C7 0.1512, C9 0.1467, H26 0.1082
C9: C8 0.1467, C10 0.1340, H27 0.1084
C10: C9 0.1340, C11 0.1464, H28 0.1085
C11: C10 0.1464, C12 0.1398, C16 0.1395
C12: C11 0.1398, C13 0.1387, H29 0.1081
C13: C12 0.1387, N14 0.1339, H30 0.1082
N14: C13 0.1339, C15 0.1333
C15: N14 0.1333, C16 0.1389, H31 0.1083
C16: C11 0.1395, C15 0.1389, H32 0.1082
C17: C5 0.1392, C18 0.1390, H33 0.1083
C18: C2 0.1395, C17 0.1390, H34 0.1082

Double bond: C9=C10
Aromatic bonds: C2:C3, C2:C18, C3:C4, C4:C5, C5:C17, C11:C12, C11:C16, C12:C13, C13:N14, N14:C15, C15:C16, C17:C18

SMILES: Nc1ccc([C@@H]2C[C@@H]2/C=C/c2ccncc2)cc1

---

{"atoms": ["O", "C", "C", "C", "C", "C", "C", "C", "C", "C", "N", "O", "O", "C", "C", "H", "H", "H", "H", "H", "H", "H", "H", "H"],
 "positions": [[0.5796, 0.2549, -0.1675], [0.4658, 0.2223, -0.1934], [0.374, 0.1617, -0.0969], [0.2488, 0.1282, -0.1333], [0.1518, 0.068, -0.0451], [0.0277, 0.0356, -0.0861], [-0.0774, -0.0259, -0.0055], [-0.0585, -0.0644, 0.128], [-0.161, -0.1225, 0.2004], [-0.2838, -0.142, 0.1385], [-0.393, -0.203, 0.2149], [-0.3702, -0.2344, 0.3308], [-0.5, -0.2187, 0.1581], [-0.3065, -0.1055, 0.0068], [-0.2025, -0.0476, -0.0643], [0.4244, 0.237, -0.2948], [0.4111, 0.1454, 0.0035], [0.2177, 0.147, -0.2357], [0.1833, 0.0497, 0.0569], [0.0011, 0.0568, -0.1892], [0.0371, -0.0493, 0.176], [-0.148, -0.1527, 0.3031], [-0.4034, -0.1224, -0.0375], [-0.2182, -0.0184, -0.1673]]}

Bonds of each atom but hydrogen, with their lengths:
O1: C2 0.1212
C2: O1 0.1212, C3 0.1463, H16 0.1105
C3: C2 0.1463, C4 0.1346, H17 0.1083
C4: C3 0.1346, C5 0.1443, H18 0.1087
C5: C4 0.1443, C6 0.1347, H19 0.1083
C6: C5 0.1347, C7 0.1460, H20 0.1086
C7: C6 0.1460, C8 0.1402, C15 0.1399
C8: C7 0.1402, C9 0.1383, H21 0.1080
C9: C8 0.1383, C10 0.1389, H22 0.1078
C10: C9 0.1389, N11 0.1466, C14 0.1385
N11: C10 0.1466, O12 0.1222, O13 0.1222
O12: N11 0.1222
O13: N11 0.1222
C14: C10 0.1385, C15 0.1386, H23 0.1079
C15: C7 0.1399, C14 0.1386, H24 0.1082

Double bonds: O1=C2, C3=C4, C5=C6, N11=O12
Aromatic bonds: C7:C8, C7:C15, C8:C9, C9:C10, C10:C14, C14:C15

SMILES: O=C/C=C/C=C/c1ccc([N+](=O)[O-])cc1

---

{"atoms": ["N", "C", "C", "N", "C", "N", "O", "O", "H", "H", "H", "H", "H", "H", "H", "H", "H"],
 "positions": [[0.0316, -0.1789, -0.0382], [0.0618, -0.0495, -0.0996], [-0.038, 0.0555, -0.0523], [-0.1698, 0.0189, -0.1009], [-0.0377, 0.0688, 0.1007], [0.0997, 0.0989, 0.1492], [0.1388, 0.2141, 0.1391], [0.1668, 0.0052, 0.1907], [0.0614, -0.2544, -0.0982], [0.0821, -0.1887, 0.0488], [0.05, -0.058, -0.2075], [0.1638, -0.0153, -0.0797], [-0.0101, 0.1519, -0.095], [-0.1903, -0.0757, -0.0711], [-0.2418, 0.0801, -0.0652], [-0.0678, -0.0245, 0.1471], [-0.1005, 0.1515, 0.1323]]}

Bonds of each atom but hydrogen, with their lengths:
N1: C2 0.1464, H9 0.1009, H10 0.1011
C2: N1 0.1464, C3 0.1524, H11 0.1089, H12 0.1094
C3: C2 0.1524, N4 0.1452, C5 0.1536, H13 0.1091
N4: C3 0.1452, H14 0.1013, H15 0.1010
C5: C3 0.1536, N6 0.1488, H16 0.1085, H17 0.1085
N6: C5 0.1488, O7 0.1221, O8 0.1225
O7: N6 0.1221
O8: N6 0.1225

Double bond: N6=O7

SMILES: NC[C@@H](N)C[N+](=O)[O-]

---

{"atoms": ["O", "C", "C", "O", "C", "C", "C", "C", "C", "C", "C", "Br", "H", "H", "H", "H", "H", "H", "H", "H", "H"],
 "positions": [[-0.0003, 0.2328, 0.2969], [0.0388, 0.1931, 0.1719], [-0.0463, 0.1225, 0.0973], [-0.0197, 0.0986, -0.0351], [-0.0437, -0.0294, -0.0795], [-0.0657, -0.0442, -0.216], [-0.088, -0.1709, -0.2679], [-0.089, -0.2823, -0.1843], [-0.0666, -0.2659, -0.0482], [-0.0433, -0.1395, 0.0053], [0.1708, 0.2391, 0.1234], [0.3107, 0.1782, 0.2474], [0.0776, 0.2318, 0.3536], [-0.1423, 0.0898, 0.1349], [-0.0652, 0.0435, -0.2791], [-0.1053, -0.1826, -0.3739], [-0.1069, -0.3807, -0.225], [-0.0661, -0.3519, 0.0173], [-0.0234, -0.127, 0.1107], [0.1795, 0.3473, 0.1235], [0.1947, 0.1977, 0.0264]]}

Bonds of each atom but hydrogen, with their lengths:
O1: C2 0.1369, H13 0.0964
C2: O1 0.1369, C3 0.1334, C11 0.1480
C3: C2 0.1334, O4 0.1371, H14 0.1082
O4: C3 0.1371, C5 0.1376
C5: O4 0.1376, C6 0.1391, C10 0.1390
C6: C5 0.1391, C7 0.1387, H15 0.1080
C7: C6 0.1387, C8 0.1393, H16 0.1080
C8: C7 0.1393, C9 0.1389, H17 0.1080
C9: C8 0.1389, C10 0.1392, H18 0.1081
C10: C5 0.1390, C9 0.1392, H19 0.1080
C11: C2 0.1480, Br12 0.1966, H20 0.1085, H21 0.1081
Br12: C11 0.1966

Double bond: C2=C3
Aromatic bonds: C5:C6, C5:C10, C6:C7, C7:C8, C8:C9, C9:C10

SMILES: O/C(=C/Oc1ccccc1)CBr

---

{"atoms": ["N", "C", "C", "C", "C", "C", "C", "C", "C", "C", "C", "C", "C", "C", "C", "C", "C", "C", "H", "H", "H", "H", "H", "H", "H", "H", "H", "H", "H", "H", "H", "H", "H"],
 "positions": [[-0.4505, -0.448, 0.1655], [-0.3914, -0.3586, 0.1216], [-0.3184, -0.2478, 0.0672], [-0.3173, -0.1252, 0.1336], [-0.2465, -0.0187, 0.0801], [-0.1758, -0.0316, -0.0397], [-0.1012, 0.0843, -0.0933], [-0.0887, 0.1064, -0.2425], [0.0312, 0.0659, -0.1632], [0.1424, 0.165, -0.1372], [0.2196, 0.1309, -0.0126], [0.1784, 0.1778, 0.1121], [0.2467, 0.1421, 0.2278], [0.3576, 0.0584, 0.2202], [0.3997, 0.0114, 0.0965], [0.3311, 0.0475, -0.019], [-0.1779, -0.1552, -0.1051], [-0.2482, -0.2625, -0.0526], [-0.3718, -0.114, 0.2262], [-0.2459, 0.0763, 0.1319], [-0.11, 0.1741, -0.0334], [-0.1353, 0.0332, -0.307], [-0.0938, 0.2083, -0.2777], [0.0634, -0.0371, -0.173], [0.2097, 0.1668, -0.2231], [0.0991, 0.2649, -0.1284], [0.0925, 0.2436, 0.1186], [0.2137, 0.1797, 0.3236], [0.4108, 0.0307, 0.31], [0.4861, -0.0533, 0.0897], [0.3647, 0.0109, -0.1152], [-0.1241, -0.1684, -0.1979], [-0.2493, -0.3576, -0.1038]]}

Bonds of each atom but hydrogen, with their lengths:
N1: C2 0.1158
C2: N1 0.1158, C3 0.1434
C3: C2 0.1434, C4 0.1394, C18 0.1396
C4: C3 0.1394, C5 0.1386, H19 0.1080
C5: C4 0.1386, C6 0.1397, H20 0.1082
C6: C5 0.1397, C7 0.1479, C17 0.1399
C7: C6 0.1479, C8 0.1513, C9 0.1508, H21 0.1083
C8: C7 0.1513, C9 0.1493, H22 0.1081, H23 0.1079
C9: C7 0.1508, C8 0.1493, C10 0.1512, H24 0.1084
C10: C9 0.1512, C11 0.1505, H25 0.1091, H26 0.1092
C11: C10 0.1505, C12 0.1395, C16 0.1394
C12: C11 0.1395, C13 0.1390, H27 0.1084
C13: C12 0.1390, C14 0.1391, H28 0.1081
C14: C13 0.1391, C15 0.1389, H29 0.1080
C15: C14 0.1389, C16 0.1391, H30 0.1082
C16: C11 0.1394, C15 0.1391, H31 0.1083
C17: C6 0.1399, C18 0.1386, H32 0.1081
C18: C3 0.1396, C17 0.1386, H33 0.1080

Triple bond: N1#C2
Aromatic bonds: C3:C4, C3:C18, C4:C5, C5:C6, C6:C17, C11:C12, C11:C16, C12:C13, C13:C14, C14:C15, C15:C16, C17:C18

SMILES: N#Cc1ccc([C@@H]2C[C@H]2Cc2ccccc2)cc1